# Isomers (calculated, gas phase, 298.15 K)

## C6H5N3O (±0.8 kJ/mol)

isomer	relative enthalpy (kJ/mol)
N#CC/C=N/C(=O)CC#N	0.0
N#CC/C=N\C(=O)CC#N	2.1

## C7H13NO4 (±2 kJ/mol)

isomer	relative enthalpy (kJ/mol)
CN(C)C[C@@H](CC(=O)O)C(=O)O	0.0
CCCOC(=O)[C@@H](O)NC(C)=O	4.9
COCCC(=O)O/N=C/CCO	283.3

## C9H9N5O5 (±3 kJ/mol)

isomer	relative enthalpy (kJ/mol)
COC(=O)c1onnc1CNC(=O)Nc1ncco1	0.0
C=C(OCCC(=O)[N+](=O)[O-])c1cnc(C(N)=O)nn1	300.5
O=Cn1cccc1OCN(O)c1noc(/C=N/O)n1	364.4